# Tautomers, calculated (isolated molecules, 298.15 K, from a machine-learned potential, ±0.6 kcal/mol)

tautomer A,tautomer B,ΔH (A to B) (kcal/mol),ΔG (A to B) (kcal/mol)
OC1=c2ccc(F)cc2=NC1,Oc1c[nH]c2cc(F)ccc12,-20.0,-20.5
O=C1CNc2cc(F)ccc21,Oc1c[nH]c2cc(F)ccc12,4.2,3.7
OC1=CC2=NC=C(c3ccccc3)C2=CC1,Oc1ccc2c(-c3ccccc3)c[nH]c2c1,-28.0,-27.9
O=C1C=Cc2c(-c3ccccc3)c[nH]c2C1,Oc1ccc2c(-c3ccccc3)c[nH]c2c1,-11.5,-11.0
O=C1C=c2[nH]cc(-c3ccccc3)c2=CC1,Oc1ccc2c(-c3ccccc3)c[nH]c2c1,-20.6,-19.8
O=C1C=CC2C(c3ccccc3)=CN=C2C1,Oc1ccc2c(-c3ccccc3)c[nH]c2c1,-29.8,-29.5
O=C1C=CC2C(Cc3ccccc3)=CN=C2C1,Oc1ccc2c(Cc3ccccc3)c[nH]c2c1,-30.2,-30.1
O=C1C=CC2C(Cc3ccccc3)=CNC2=C1,Oc1ccc2c(Cc3ccccc3)c[nH]c2c1,-29.8,-29.8
O=C1C=Cc2c(Cc3ccccc3)c[nH]c2C1,Oc1ccc2c(Cc3ccccc3)c[nH]c2c1,-11.5,-11.0
OC1=CC=C2C(Cc3ccccc3)=CN=C2C1,Oc1ccc2c(Cc3ccccc3)c[nH]c2c1,-30.0,-29.7
O=C1C=Cc2c(F)c[nH]c2C1,Oc1ccc2c(F)c[nH]c2c1,-11.2,-10.8
O=C1CC=C2C(F)=CN=C2C1,Oc1ccc2c(F)c[nH]c2c1,-27.7,-27.1
O=C1C=CC2C(F)=CN=C2C1,Oc1ccc2c(F)c[nH]c2c1,-30.2,-29.9
O=C1C=CC2C(F)=CNC2=C1,Oc1ccc2c(F)c[nH]c2c1,-31.1,-31.1
OC1=CC2=NC=C(S)C2C=C1,Oc1ccc2c(S)c[nH]c2c1,-36.9,-36.7
O=C1C=CC2=C(S)CNC2=C1,Oc1ccc2c(S)c[nH]c2c1,-18.3,-18.1
O=C1C=CC2C(S)=CN=C2C1,Oc1ccc2c(S)c[nH]c2c1,-31.3,-30.9
OC1=CCC2=C(C1)N=CC2=S,Oc1ccc2c(S)c[nH]c2c1,-38.9,-38.8
OC1=CC2=NC=CC2C=C1,Oc1ccc2cc[nH]c2c1,-36.9,-37.0
O=C1C=Cc2cc[nH]c2C1,Oc1ccc2cc[nH]c2c1,-11.3,-10.7
O=C1C=c2[nH]ccc2=CC1,Oc1ccc2cc[nH]c2c1,-20.6,-19.6
O=C1C=CC2C=CN=C2C1,Oc1ccc2cc[nH]c2c1,-31.4,-31.0
SC1=c2ccc(=C3CC3)cc2NC1,Sc1c[nH]c2cc(C3CC3)ccc12,-39.3,-38.4
S=C1CNc2cc(C3CC3)ccc21,Sc1c[nH]c2cc(C3CC3)ccc12,-7.5,-7.9
SC1=c2ccc(C3CC3)cc2=NC1,Sc1c[nH]c2cc(C3CC3)ccc12,-23.6,-23.2
S=C1CNc2cc(Cc3ccccc3)ccc21,Sc1c[nH]c2cc(Cc3ccccc3)ccc12,-8.3,-8.6
SC1=c2ccc(=Cc3ccccc3)cc2NC1,Sc1c[nH]c2cc(Cc3ccccc3)ccc12,-27.4,-27.1
SC1=c2ccc(Cc3ccccc3)cc2=NC1,Sc1c[nH]c2cc(Cc3ccccc3)ccc12,-23.7,-23.3
S=C1CNc2cc(Cl)ccc21,Sc1c[nH]c2cc(Cl)ccc12,-8.8,-9.2
SC1=c2ccc(Cl)cc2=NC1,Sc1c[nH]c2cc(Cl)ccc12,-24.8,-24.3
SC1=CC2=NC=C(c3ccccc3)C2C=C1,Sc1ccc2c(-c3ccccc3)c[nH]c2c1,-36.8,-37.2
S=C1C=CC2C(=C1)NC=C2c1ccccc1,Sc1ccc2c(-c3ccccc3)c[nH]c2c1,-35.2,-36.1
S=C1CC=C2C(c3ccccc3)=CN=C2C1,Sc1ccc2c(-c3ccccc3)c[nH]c2c1,-37.6,-38.0
S=C1C=CC2C(c3ccccc3)=CN=C2C1,Sc1ccc2c(-c3ccccc3)c[nH]c2c1,-38.0,-38.6
S=C1C=c2[nH]cc(Br)c2=CC1,Sc1ccc2c(Br)c[nH]c2c1,-28.0,-28.1
SC1=CC2=NC=C(Br)C2=CC1,Sc1ccc2c(Br)c[nH]c2c1,-29.5,-29.7
SC1=CC2=NC=C(Br)C2C=C1,Sc1ccc2c(Br)c[nH]c2c1,-37.5,-37.9
S=C1C=Cc2c(Br)c[nH]c2C1,Sc1ccc2c(Br)c[nH]c2c1,-19.1,-19.5
S=C1C=CC2C(=C1)NC=C2C1CC1,Sc1ccc2c(C3CC3)c[nH]c2c1,-35.2,-36.0
S=C1CC=C2C(C3CC3)=CN=C2C1,Sc1ccc2c(C3CC3)c[nH]c2c1,-37.4,-37.9
SC1=CC2=NC=C(C3CC3)C2=CC1,Sc1ccc2c(C3CC3)c[nH]c2c1,-29.8,-30.0
S=C1C=Cc2c(C3CC3)c[nH]c2C1,Sc1ccc2c(C3CC3)c[nH]c2c1,-19.1,-19.6